**Calculated torsional energies (isolated molecules, the rest relaxed at each angle, atoms numbered as in the SMILES, hydrogens last, from a machine-learned potential, ±0.004 eV)**

CC#C[C@@H]1CC[C@@H](CC(C)=O)C1=O:

C6-C7-C8-C9 angle (degrees)	energy (eV)
0	0.263
60	0.000
120	0.255
180	0.077
240	0.110
300	0.048

C=C(C#N)[C@@H]1CO1:

C1-C2-C5-C6 angle (degrees)	energy (eV)
0	0.142
60	0.006
120	0.112
180	0.036
240	0.079
300	0.140

O=[N+]([O-])c1cccc2ccccc12:

O1-N2-C4-C5 angle (degrees)	energy (eV)
0	0.037
60	0.030
120	0.028
180	0.037
240	0.028
300	0.030